## Computed geometry (isolated molecules, Å, at the energy minimum)

22
C7H12O3
C -1.3314 -0.3034 0.8220
O 0.5522 -0.9856 -0.4662
O 2.6549 0.8949 -0.2476
H 2.9661 1.8127 -2.0770
H -0.0856 1.9875 0.0321
H 2.2774 0.0296 -0.4408
H -1.9683 0.5592 0.9869
H -3.0577 -0.6172 2.4369
C -0.8658 -2.7177 1.4913
C -0.2529 -0.1204 -0.1517
C -0.2097 1.2627 -0.7781
O -2.6117 -1.4691 2.4181
C 0.8673 1.4396 -1.8389
C 2.2329 1.7831 -1.2652
C -1.5913 -1.4220 1.5308
H -1.5867 -3.5203 1.3426
H -0.1198 -2.7216 0.7079
H 0.5795 2.2418 -2.5203
H -1.2028 1.4466 -1.1968
H 0.9373 0.5254 -2.4307
H -0.3878 -2.8820 2.4572
H 2.2037 2.7762 -0.8125
SMILES: C/C(O)=C\C(=O)CCCO

23
C7H13NO2
H -3.5495 0.3608 0.4464
H 2.2477 -0.8117 -0.5603
C -2.1650 -1.2617 0.3631
C 1.5850 1.1476 1.0574
H 2.1690 2.9228 -0.7718
C -1.1060 -0.5145 -0.0585
H -3.7693 -0.8866 1.6922
O -2.0788 -2.5692 0.5608
H 1.5151 2.1792 1.3972
C 0.1668 -1.1377 -0.3086
H 0.8672 0.5521 1.6196
H 2.5960 0.7735 1.2793
C 2.2249 1.8908 -1.1137
H 1.2338 -0.2970 -1.9130
O 0.3543 -2.3546 -0.1592
C 1.3146 -0.2919 -0.8227
H 3.2623 1.5436 -0.9925
N 1.2810 1.0818 -0.3631
H -1.2088 0.5480 -0.2013
C -3.5152 -0.7052 0.6485
H 1.9733 1.8633 -2.1722
H -4.2557 -1.2175 0.0362
H -1.1428 -2.8160 0.3361
SMILES: C/C(O)=C/C(=O)CN(C)C

23
C7H13NO2
H 0.2358 -0.7659 -2.8221
H -1.8140 1.4304 -2.9753
H 0.7067 -2.5344 3.1888
C 1.0091 0.1847 0.3900
H -1.5044 -0.8751 -2.4789
H -0.0916 1.6635 -3.3305
H 1.5787 0.8490 -1.5457
C 0.7263 0.9986 -0.8681
C -0.8476 1.6625 -2.5308
N -0.5484 0.6952 -1.4901
O 2.1535 -0.1704 0.6176
C -0.1472 -0.0560 1.2557
H 0.7223 2.0501 -0.5669
H -0.3333 -1.3737 -1.2549
H -1.9903 -0.4486 2.7063
C -0.5327 -0.6494 -2.0433
O -1.2745 -0.9339 3.1274
C 0.9941 -1.4970 3.0207
H -1.0793 0.3779 0.9137
H 1.2000 -1.0537 3.9951
C -0.1454 -0.7784 2.3946
H -0.8953 2.6620 -2.1019
H 1.8775 -1.4376 2.3984
SMILES: C/C(O)=C\C(=O)CN(C)C

18
C5H10O2Si
C 1.0118 -0.1453 -0.0871
C 1.6183 -0.1287 1.2819
H -2.4569 -1.7038 -2.4032
H -2.9539 -0.0568 -2.0450
O 1.6796 0.2289 -1.0633
C -0.9842 -0.5283 -1.4355
H -2.8674 -1.2513 -0.7346
H 2.7006 -0.2081 1.1899
H -0.2546 1.5848 2.3508
O -0.3611 -0.1426 -2.5384
H 1.7009 2.6240 1.4021
H -0.9214 -0.8761 0.6461
H 0.5635 0.0931 -2.2585
H 1.8478 1.4618 3.5097
H 1.2412 -0.9582 1.8817
Si 1.2070 1.4755 2.1811
C -2.4043 -0.9132 -1.6563
C -0.3671 -0.5558 -0.2215
SMILES: C/C(O)=C/C(=O)C[SiH3]

27
C8H16O2Si
H 1.0757 -1.2029 -1.3347
H 0.8825 3.6073 -1.9338
O 1.9091 2.8204 1.0830
H 1.9726 1.9236 1.5121
Si -0.8542 -1.5730 0.1595
C 1.4382 2.5974 -0.1356
C 1.3345 0.1916 0.2673
H -0.8220 -0.5077 2.3906
H -1.8070 0.6610 -0.3432
H 0.7655 1.2187 -1.5861
C -1.0863 -1.4925 2.0046
H 0.5911 4.5146 -0.4346
C 1.1421 1.3463 -0.5836
C 1.2712 3.8346 -0.9458
C -1.9840 -0.3565 -0.6937
H 1.5776 -1.9059 0.2228
C -1.1752 -3.2986 -0.4747
H -2.2000 -3.6062 -0.2615
H -2.1240 -1.6979 2.2720
C 0.9494 -1.1512 -0.2519
H -1.0279 -3.3580 -1.5539
H -0.5066 -4.0208 -0.0046
H -3.0290 -0.6022 -0.4980
O 1.7674 0.3101 1.4269
H -1.8370 -0.3690 -1.7749
H -0.4555 -2.2231 2.5120
H 2.2315 4.3398 -1.0400
SMILES: C/C(O)=C/C(=O)C[Si](C)(C)C